# Conformers, computed (isolated molecules, atoms numbered as in the SMILES, hydrogens last, ±0.1 kcal/mol)

## NC(=O)/N=C\C=C\c1ccncc1

conformer	shape	ΔE (kcal/mol)
1	H14-N1-C2-O3 -164°; N1-C2-N4-C5 130°; N4-C5-C6-C7 -179°; C6-C7-C8-C9 8°	0.00
2	H14-N1-C2-O3 12°; N1-C2-N4-C5 -100°; N4-C5-C6-C7 -34°; C6-C7-C8-C9 174°	3.97
3	H14-N1-C2-O3 12°; N1-C2-N4-C5 -99°; N4-C5-C6-C7 -33°; C6-C7-C8-C9 7°	4.01

## COC(=O)[C@H](C#N)CN

conformer	shape	ΔE (kcal/mol)
1	C1-O2-C3-O4 -2°; O2-C3-C5-C6 -68°; C3-C5-C8-N9 -63°; C5-C8-N9-H16 -161°	0.00
2	C1-O2-C3-O4 -2°; O2-C3-C5-C6 0°; C3-C5-C8-N9 63°; C5-C8-N9-H16 -166°	0.60
3	C1-O2-C3-O4 0°; O2-C3-C5-C6 -145°; C3-C5-C8-N9 66°; C5-C8-N9-H16 64°	0.87
4	C1-O2-C3-O4 -2°; O2-C3-C5-C6 -64°; C3-C5-C8-N9 -64°; C5-C8-N9-H16 61°	0.92
5	C1-O2-C3-O4 -1°; O2-C3-C5-C6 -39°; C3-C5-C8-N9 60°; C5-C8-N9-H16 157°	1.06

## O=C(Nc1cnncn1)NC1CCCC1

conformer	shape	ΔE (kcal/mol)
1	O1-C2-N3-C4 -180°; C2-N3-C4-C5 179°; O1-C2-N10-C11 -1°; C2-N10-C11-C12 -76°; hydrogen bond N10-H···N9 1.95 Å	0.00
2	O1-C2-N3-C4 176°; C2-N3-C4-C5 -178°; O1-C2-N10-C11 -4°; C2-N10-C11-C12 172°; hydrogen bond N10-H···N9 1.95 Å	0.01
3	O1-C2-N3-C4 177°; C2-N3-C4-C5 -178°; O1-C2-N10-C11 -3°; C2-N10-C11-C12 -82°; hydrogen bond N10-H···N9 1.97 Å	0.26
4	O1-C2-N3-C4 179°; C2-N3-C4-C5 -179°; O1-C2-N10-C11 0°; C2-N10-C11-C12 -167°; hydrogen bond N10-H···N9 1.96 Å	0.32
5	O1-C2-N3-C4 179°; C2-N3-C4-C5 -178°; O1-C2-N10-C11 -2°; C2-N10-C11-C12 -65°; hydrogen bond N10-H···N9 1.95 Å	0.74

## CC(=O)CC(=S)OCO

conformer	shape	ΔE (kcal/mol)
1	C1-C2-C4-C5 -179°; C2-C4-C5-S6 -101°; C4-C5-O7-C8 -173°; C5-O7-C8-O9 -74°; O7-C8-O9-H17 76°	0.00
2	C1-C2-C4-C5 46°; C2-C4-C5-S6 88°; C4-C5-O7-C8 178°; C5-O7-C8-O9 -71°; O7-C8-O9-H17 78°	0.27
3	C1-C2-C4-C5 44°; C2-C4-C5-S6 -114°; C4-C5-O7-C8 -177°; C5-O7-C8-O9 -72°; O7-C8-O9-H17 77°	0.52
4	C1-C2-C4-C5 -174°; C2-C4-C5-S6 -98°; C4-C5-O7-C8 180°; C5-O7-C8-O9 73°; O7-C8-O9-H17 -75°	0.87

## O=C(O)[C@H]1NCC[C@]2(C(=O)Nc3cccnc3)C[C@H]([N+](=O)[O-])[C@@H]12

conformer	shape	ΔE (kcal/mol)
1	O1-C2-O3-H24 2°; O1-C2-C4-N5 -148°; C7-C8-C9-O10 -131°; C8-C9-N11-C12 176°; C9-N11-C12-C13 7°; hydrogen bond N11-H···N5 1.89 Å	0.00
2	O1-C2-O3-H24 0°; O1-C2-C4-N5 26°; C7-C8-C9-O10 -129°; C8-C9-N11-C12 178°; C9-N11-C12-C13 -163°; hydrogen bond N11-H···N5 1.90 Å	0.94
3	O1-C2-O3-H24 179°; O1-C2-C4-N5 10°; C7-C8-C9-O10 -125°; C8-C9-N11-C12 180°; C9-N11-C12-C13 -161°; hydrogen bond O3-H···O21 1.92 Å; hydrogen bond N11-H···N5 1.88 Å	2.29
4	O1-C2-O3-H24 -6°; O1-C2-C4-N5 -16°; C7-C8-C9-O10 162°; C8-C9-N11-C12 179°; C9-N11-C12-C13 -170°; C2 on C4 axial; C9 on C8 axial; C18 on C8 equatorial; C19 on C23 equatorial	5.30

## O=C(O)[C@H]1NCC[C@@]2(C(=O)Nc3cccnc3)C[C@H]([N+](=O)[O-])[C@H]12

conformer	shape	ΔE (kcal/mol)
1	O1-C2-O3-H24 2°; O1-C2-C4-N5 9°; C7-C8-C9-O10 122°; C8-C9-N11-C12 178°; C9-N11-C12-C13 0°; hydrogen bond N11-H···N5 1.87 Å	0.00
2	O1-C2-O3-H24 177°; O1-C2-C4-N5 -7°; C7-C8-C9-O10 131°; C8-C9-N11-C12 179°; C9-N11-C12-C13 -5°; hydrogen bond O3-H···O21 1.92 Å; hydrogen bond N11-H···N5 1.88 Å	0.81
3	O1-C2-O3-H24 173°; O1-C2-C4-N5 -155°; C7-C8-C9-O10 -97°; C8-C9-N11-C12 -178°; C9-N11-C12-C13 -9°; hydrogen bond O3-H···N5 1.96 Å; hydrogen bond N5-H···O10 2.21 Å	2.20